## Deprotonation enthalpies of C1CCC2NC2SC1 (computed, gas phase, 298.15 K, ±1.9 kJ/mol)

ion formed: atom; deprotonation enthalpy (kJ/mol)
- C1CCC2[N-]C2SC1: N; 1557.7